**Computed reaction enthalpies from bond strengths (isolated molecules, 298.15 K, bond dissociation enthalpies in kcal/mol, machine-learned potential, ±0.5 kcal/mol)**

O=C(CF)NCS + Cl → O=C(NCS)C(F)Cl + [H][H]: ΔH 17.4 kcal/mol
  broken: C-H in O=C(CF)NCS 95.2, Cl-H in Cl 103.0
  formed: C-Cl in O=C(NCS)C(F)Cl 76.7, H-H in [H][H] 104.1

CC(=O)NC(C)C=O + S → O=CS + CCNC(C)=O: ΔH 2.3 kcal/mol
  broken: C-C in CC(=O)NC(C)C=O 78.3, S-H in S 90.9
  formed: C-S in O=CS 73.9, C-H in CCNC(C)=O 93.0

NCC1CCC(N)CC1 + OO → NO + NC1CCC(CO)CC1: ΔH -22.2 kcal/mol
  broken: N-C in NCC1CCC(N)CC1 85.4, O-O in OO 50.1
  formed: N-O in NO 63.6, C-O in NC1CCC(CO)CC1 94.1

CCC(C)c1cccs1 + OO → O + CC(CCO)c1cccs1: ΔH -61.3 kcal/mol
  broken: H-C in CCC(C)c1cccs1 101.5, O-O in OO 50.1
  formed: H-O in O 118.6, C-O in CC(CCO)c1cccs1 94.3